Computed reaction energies (gas phase, 298.15 K, ±0.016 to 0.05 eV)

reaction: type, ΔH (eV)
- CC(=O)CC(=O)OCCCO + C ⇌ CC=O + CCC(=O)OCCCO: exchange of groups with methane, 0.382
- CC(=O)CC(=O)OCCCO + O ⇌ CC(O)(O)CC(=O)OCCCO: hydration of the carbonyl group, -0.340
- CC(=O)CC(=O)OCCCO + ClCl ⇌ CC(=O)C(Cl)C(=O)OCCCO + Cl: chlorination of a saturated carbon, -1.065
- CC(=O)CC(=O)OCCCO + [H][H] ⇌ CC(O)CC(=O)OCCCO: hydrogenation of the C=O bond, -0.674
- CC(C)(CO)n1nnnc1C#N + C ⇌ CC + CC(CO)n1nnnc1C#N: exchange of groups with methane, 0.263
- CC(C)(CO)n1nnnc1C#N + ClCl ⇌ CC(CO)(CCl)n1nnnc1C#N + Cl: chlorination of a saturated carbon, -1.094
- CC(C)(CO)n1nnnc1C#N + ClCl ⇌ CC(C)(C(O)Cl)n1nnnc1C#N + Cl: chlorination of a saturated carbon, -1.323
- CC(C)(CO)n1nnnc1C#N + C ⇌ C#N + Cc1nnnn1C(C)(C)CO: exchange of groups with methane, -0.018
- CC(=O)OC1CCCCC1N + C ⇌ CC + NC1CCCCC1OC=O: exchange of groups with methane, 0.426
- CC(=O)OC1CCCCC1N + ClCl ⇌ CC(=O)OC1CCCC(Cl)C1N + Cl: chlorination of a saturated carbon, -1.371
- CC(=O)OC1CCCCC1N + O ⇌ CC(=O)O + NC1CCCCC1O: hydrolysis of the C(=O)-O bond, 0.096
- CC(=O)OC1CCCCC1N + ClCl ⇌ CC(=O)OC1(Cl)CCCCC1N + Cl: chlorination of a saturated carbon, -1.223
- N#Cc1cccnc1OO + O ⇌ NC(=O)c1cccnc1OO: addition of water to the C≡N bond, -0.968
- N#Cc1cccnc1OO + [H][H] ⇌ N#Cc1cccnc1O + O: reduction of the hydroperoxide with hydrogen, -3.546
- N#Cc1cccnc1OO + O[N+](=O)[O-] ⇌ N#Cc1c([N+](=O)[O-])ccnc1OO + O: nitration of the aromatic ring with nitric acid, -0.865
- N#Cc1cccnc1OO + O[N+](=O)[O-] ⇌ N#Cc1ccc([N+](=O)[O-])nc1OO + O: nitration of the aromatic ring with nitric acid, -1.087
- CSc1cccc(S(=O)(=O)NCC(N)=O)c1 + C ⇌ CCNS(=O)(=O)c1cccc(SC)c1 + NC=O: exchange of groups with methane, 0.391
- CSc1cccc(S(=O)(=O)NCC(N)=O)c1 + ClCl ⇌ CSc1ccc(Cl)c(S(=O)(=O)NCC(N)=O)c1 + Cl: chlorination of the aromatic ring, -1.071
- CSc1cccc(S(=O)(=O)NCC(N)=O)c1 + C ⇌ CC(N)=O + CNS(=O)(=O)c1cccc(SC)c1: exchange of groups with methane, 0.222
- CSc1cccc(S(=O)(=O)NCC(N)=O)c1 + O[N+](=O)[O-] ⇌ CSc1cc(S(=O)(=O)NCC(N)=O)ccc1[N+](=O)[O-] + O: nitration of the aromatic ring with nitric acid, -0.925
- C=C(c1ccncc1)C1CO1 + O[N+](=O)[O-] ⇌ C=C(c1ccncc1[N+](=O)[O-])C1CO1 + O: nitration of the aromatic ring with nitric acid, -1.046
- C=C(c1ccncc1)C1CO1 + O ⇌ OCC(c1ccncc1)C1CO1: addition of water to the C=C bond, -0.278
- C=C(c1ccncc1)C1CO1 + ClCl ⇌ C=C(c1ccncc1)C1OC1Cl + Cl: chlorination of a saturated carbon, -1.340
- C=C(c1ccncc1)C1CO1 + Cl ⇌ CC(Cl)(c1ccncc1)C1CO1: addition of hydrogen chloride to the C=C bond, -0.573
- SC1=CC1 + ClCl ⇌ SC1=CC1Cl + Cl: chlorination of a saturated carbon, -1.466
- SC1=CC1 + [H][H] ⇌ SC1CC1: hydrogenation of the C=C bond, -2.225
- SC1=CC1 + BrBr ⇌ SC1(Br)CC1Br: addition of bromine to the C=C bond, -1.922
- SC1=CC1 + Br ⇌ SC1(Br)CC1: addition of hydrogen bromide to the C=C bond, -1.580
- FC(F)(F)OCOCOCc1ccc(Cl)cc1 + ClCl ⇌ FC(F)(F)OCOCOCc1ccc(Cl)c(Cl)c1 + Cl: chlorination of the aromatic ring, -1.191
- FC(F)(F)OCOCOCc1ccc(Cl)cc1 + ClCl ⇌ FC(F)(F)OCOC(Cl)OCc1ccc(Cl)cc1 + Cl: chlorination of a saturated carbon, -1.389
- FC(F)(F)OCOCOCc1ccc(Cl)cc1 + O[N+](=O)[O-] ⇌ O=[N+]([O-])c1cc(COCOCOC(F)(F)F)ccc1Cl + O: nitration of the aromatic ring with nitric acid, -0.979
- FC(F)(F)OCOCOCc1ccc(Cl)cc1 + C ⇌ COCOCOC(F)(F)F + Cc1ccc(Cl)cc1: exchange of groups with methane, 0.198
- CCOc1c(C(=O)C(=O)OP(C)C)n[nH]c1Cl + C ⇌ CC(=O)OP(C)C + CCOc1c(C=O)n[nH]c1Cl: exchange of groups with methane, -0.071
- CCOc1c(C(=O)C(=O)OP(C)C)n[nH]c1Cl + [H][H] ⇌ CCOc1c(C(O)C(=O)OP(C)C)n[nH]c1Cl: hydrogenation of the C=O bond, -1.040
- CCOc1c(C(=O)C(=O)OP(C)C)n[nH]c1Cl + ClCl ⇌ CP(C)OC(=O)C(=O)c1n[nH]c(Cl)c1OCCCl + Cl: chlorination of a saturated carbon, -1.167
- CCOc1c(C(=O)C(=O)OP(C)C)n[nH]c1Cl + C ⇌ CCOc1c(C(C)=O)n[nH]c1Cl + CP(C)OC=O: exchange of groups with methane, -0.065
- C#Cc1ncc(CO)cn1 + ClCl ⇌ C#Cc1ncc(C(O)Cl)cn1 + Cl: chlorination of a saturated carbon, -1.391
- C#Cc1ncc(CO)cn1 + C ⇌ C#C + Cc1ncc(CO)cn1: exchange of groups with methane, 0.078
- C#Cc1ncc(CO)cn1 + O[N+](=O)[O-] ⇌ C#Cc1ncc(CO)c([N+](=O)[O-])n1 + O: nitration of the aromatic ring with nitric acid, -1.165
- C#Cc1ncc(CO)cn1 ⇌ C#Cc1ncc(C=O)cn1 + [H][H]: loss of hydrogen from the alcohol, 0.689
- FC(F)(F)c1nccc(Cl)n1 + O[N+](=O)[O-] ⇌ O=[N+]([O-])c1cnc(C(F)(F)F)nc1Cl + O: nitration of the aromatic ring with nitric acid, -0.791
- FC(F)(F)c1nccc(Cl)n1 + ClCl ⇌ FC(F)(F)c1nc(Cl)cc(Cl)n1 + Cl: chlorination of the aromatic ring, -1.260
- FC(F)(F)c1nccc(Cl)n1 + O[N+](=O)[O-] ⇌ O=[N+]([O-])c1cc(Cl)nc(C(F)(F)F)n1 + O: nitration of the aromatic ring with nitric acid, -1.009
- FC(F)(F)c1nccc(Cl)n1 + ClCl ⇌ FC(F)(F)c1ncc(Cl)c(Cl)n1 + Cl: chlorination of the aromatic ring, -1.102